## Bond lengths and angles, computed (gas phase, atoms numbered as in the SMILES, hydrogens last)

### Nc1ccccc1C=O

bond: length (Å)
N1-C2: 1.360
C2:C3: 1.406
C3:C4: 1.381
C4:C5: 1.399
C5:C6: 1.379
C6:C7: 1.402
C7-C8: 1.456
C8=O9: 1.221
C7:C2: 1.413

angle: value (degrees)
N1-C2-C3: 120.7
N1-C2-C7: 121.2
C3-C2-C7: 118.1
C2-C3-C4: 120.8
C3-C4-C5: 121.2
C4-C5-C6: 118.4
C5-C6-C7: 121.6
C6-C7-C8: 118.0
C6-C7-C2: 119.8
C8-C7-C2: 122.2
C7-C8-O9: 125.8

### Nc1ccccc1Cl

bond: length (Å)
N1-C2: 1.386
C2:C3: 1.399
C3:C4: 1.386
C4:C5: 1.392
C5:C6: 1.388
C6:C7: 1.387
C7-Cl8: 1.735
C7:C2: 1.398

angle: value (degrees)
N1-C2-C3: 121.0
N1-C2-C7: 121.6
C3-C2-C7: 117.4
C2-C3-C4: 121.1
C3-C4-C5: 120.5
C4-C5-C6: 119.3
C5-C6-C7: 119.9
C6-C7-Cl8: 119.3
C6-C7-C2: 121.8
Cl8-C7-C2: 118.9

### Nc1ccccc1N

bond: length (Å)
N1-C2: 1.406
C2:C3: 1.389
C3:C4: 1.392
C4:C5: 1.388
C5:C6: 1.392
C6:C7: 1.389
C7-N8: 1.407
C7:C2: 1.403

angle: value (degrees)
N1-C2-C3: 122.6
N1-C2-C7: 117.9
C3-C2-C7: 119.5
C2-C3-C4: 120.7
C3-C4-C5: 119.8
C4-C5-C6: 119.8
C5-C6-C7: 120.7
C6-C7-N8: 122.6
C6-C7-C2: 119.5
N8-C7-C2: 117.8

### Nc1ccccc1O

bond: length (Å)
N1-C2: 1.394
C2:C3: 1.392
C3:C4: 1.392
C4:C5: 1.388
C5:C6: 1.393
C6:C7: 1.384
C7-O8: 1.372
C7:C2: 1.400

angle: value (degrees)
N1-C2-C3: 122.4
N1-C2-C7: 119.3
C3-C2-C7: 118.2
C2-C3-C4: 121.0
C3-C4-C5: 120.2
C4-C5-C6: 119.4
C5-C6-C7: 120.2
C6-C7-O8: 123.2
C6-C7-C2: 121.0
O8-C7-C2: 115.8

### O=C(O)c1ccccc1CO

bond: length (Å)
O1=C2: 1.211
C2-O3: 1.346
C2-C4: 1.482
C4:C5: 1.397
C5:C6: 1.387
C6:C7: 1.389
C7:C8: 1.390
C8:C9: 1.393
C9-C10: 1.512
C10-O11: 1.412
C9:C4: 1.407

angle: value (degrees)
O1-C2-O3: 120.9
O1-C2-C4: 126.0
O3-C2-C4: 113.0
C2-C4-C5: 118.7
C2-C4-C9: 121.0
C5-C4-C9: 120.3
C4-C5-C6: 120.6
C5-C6-C7: 119.5
C6-C7-C8: 119.9
C7-C8-C9: 121.7
C8-C9-C10: 118.5
C8-C9-C4: 117.9
C10-C9-C4: 123.6
C9-C10-O11: 113.0